Computed reaction thermochemistry (isolated molecules, 298.15 K, ±3 kJ/mol)

reaction	ΔH (kJ/mol)	ΔG (kJ/mol)
O=CN1CC(O)OCC1Cl + Cl (hydrogen chloride) ⇌ O=CN1CCOC(O)C1 + ClCl (chlorine)	126.4	124.2
O=C(O)N1CCOC(O)C1 + O (water) ⇌ O=CN1CCOC(O)C1 + OO (hydrogen peroxide)	342.1	336.2
O=CN1CCOC(=O)C1 + [H][H] (hydrogen) ⇌ O=CN1CCOC(O)C1	-44.5	-5.1
O=CN1CC(O)OC(Cl)C1 + Cl (hydrogen chloride) ⇌ O=CN1CCOC(O)C1 + ClCl (chlorine)	131.8	129.6
CC(C)(C)CNC(=O)C(N)c1ccc([N+](=O)[O-])cc1 + O (water) ⇌ CC(C)(C)CNC(=O)C(N)c1ccccc1 + O[N+](=O)[O-] (nitric acid)	124.7	119.5
CC(C)(C)CNC(=O)C(N)c1cccc([N+](=O)[O-])c1 + O (water) ⇌ CC(C)(C)CNC(=O)C(N)c1ccccc1 + O[N+](=O)[O-] (nitric acid)	125.8	119.8
CC(C)C (isobutane) + CCNC(=O)C(N)c1ccccc1 ⇌ CC(C)(C)CNC(=O)C(N)c1ccccc1 + C (methane)	-28.2	-16.3
CC(C)(C)CNC(=O)C(N)c1cccc(Cl)c1 + Cl (hydrogen chloride) ⇌ CC(C)(C)CNC(=O)C(N)c1ccccc1 + ClCl (chlorine)	124.6	121.3